**Proton affinities (calculated, gas phase, 298.15 K, machine-learned potential, ±2 kJ/mol)**

**COC(=O)CC(=O)Br**

ion formed: atom; proton affinity (kJ/mol)
COC(=[OH+])CC(=O)Br: O; 826.6

**C=CC(OC(=O)CB(O)O)Oc1ccccc1**

C=CC(OC(=[OH+])CB(O)O)Oc1ccccc1: O; 878.0
C=CC(OC(=O)CB(O)O)[OH+]c1ccccc1: O; 850.9

**C=C(C)c1ncccc1F**

C=C(C)c1[nH+]cccc1F: N; 930.9